# Conformers (calculated, gas phase, atoms numbered as in the SMILES, hydrogens last, ±0.1 kcal/mol)

## CC(=O)NCOC(=O)/C=C/CN

conformer: shape, energy above the lowest (kcal/mol)
- 1: C1-C2-N4-C5 173°; C2-N4-C5-O6 -91°; N4-C5-O6-C7 -68°; C5-O6-C7-O8 1°; O6-C7-C9-C10 179°, 0.00
- 2: C1-C2-N4-C5 -174°; C2-N4-C5-O6 91°; N4-C5-O6-C7 69°; C5-O6-C7-O8 -1°; O6-C7-C9-C10 -177°, 0.43
- 3: C1-C2-N4-C5 -176°; C2-N4-C5-O6 91°; N4-C5-O6-C7 69°; C5-O6-C7-O8 -1°; O6-C7-C9-C10 -176°, 0.48
- 4: C1-C2-N4-C5 -173°; C2-N4-C5-O6 89°; N4-C5-O6-C7 69°; C5-O6-C7-O8 0°; O6-C7-C9-C10 6°, 0.69
- 5: C1-C2-N4-C5 -175°; C2-N4-C5-O6 92°; N4-C5-O6-C7 69°; C5-O6-C7-O8 -2°; O6-C7-C9-C10 1°, 0.84

## CC(=O)NCOC(=O)/C=C\CN

- 1: C1-C2-N4-C5 -173°; C2-N4-C5-O6 91°; N4-C5-O6-C7 69°; C5-O6-C7-O8 -1°; O6-C7-C9-C10 167°, 0.00
- 2: C1-C2-N4-C5 -172°; C2-N4-C5-O6 90°; N4-C5-O6-C7 69°; C5-O6-C7-O8 -2°; O6-C7-C9-C10 -170°, 0.10
- 3: C1-C2-N4-C5 -173°; C2-N4-C5-O6 91°; N4-C5-O6-C7 69°; C5-O6-C7-O8 -1°; O6-C7-C9-C10 -170°, 0.11
- 4: C1-C2-N4-C5 173°; C2-N4-C5-O6 -91°; N4-C5-O6-C7 -69°; C5-O6-C7-O8 1°; O6-C7-C9-C10 165°, 0.37
- 5: C1-C2-N4-C5 -178°; C2-N4-C5-O6 94°; N4-C5-O6-C7 68°; C5-O6-C7-O8 -2°; O6-C7-C9-C10 -172°, 0.54

## CC(=O)NCOC(=O)/C=C/OC(C)=O

- 1: C1-C2-N4-C5 -174°; C2-N4-C5-O6 91°; N4-C5-O6-C7 68°; C5-O6-C7-O8 -1°; O6-C7-C9-C10 -179°, 0.00
- 2: C1-C2-N4-C5 -172°; C2-N4-C5-O6 89°; N4-C5-O6-C7 68°; C5-O6-C7-O8 -1°; O6-C7-C9-C10 177°, 0.06
- 3: C1-C2-N4-C5 -175°; C2-N4-C5-O6 92°; N4-C5-O6-C7 69°; C5-O6-C7-O8 -2°; O6-C7-C9-C10 0°, 0.25
- 4: C1-C2-N4-C5 -174°; C2-N4-C5-O6 92°; N4-C5-O6-C7 68°; C5-O6-C7-O8 -2°; O6-C7-C9-C10 179°, 2.76
- 5: C1-C2-N4-C5 175°; C2-N4-C5-O6 -86°; N4-C5-O6-C7 178°; C5-O6-C7-O8 2°; O6-C7-C9-C10 0°, 3.08

## CC(=O)NCOC(=O)/C=C\[Si](C)(C)C

- 1: C1-C2-N4-C5 173°; C2-N4-C5-O6 -92°; N4-C5-O6-C7 -69°; C5-O6-C7-O8 1°; O6-C7-C9-C10 178°, 0.00
- 2: C1-C2-N4-C5 -171°; C2-N4-C5-O6 87°; N4-C5-O6-C7 68°; C5-O6-C7-O8 -1°; O6-C7-C9-C10 180°, 0.01
- 3: C1-C2-N4-C5 -173°; C2-N4-C5-O6 90°; N4-C5-O6-C7 68°; C5-O6-C7-O8 -1°; O6-C7-C9-C10 177°, 0.02
- 4: C1-C2-N4-C5 -177°; C2-N4-C5-O6 90°; N4-C5-O6-C7 70°; C5-O6-C7-O8 -1°; O6-C7-C9-C10 -174°, 0.08
- 5: C1-C2-N4-C5 -175°; C2-N4-C5-O6 88°; N4-C5-O6-C7 69°; C5-O6-C7-O8 0°; O6-C7-C9-C10 7°, 0.56

## CC(=O)NCOC(=O)/C=C/c1ccc(F)cc1

- 1: C1-C2-N4-C5 -173°; C2-N4-C5-O6 91°; N4-C5-O6-C7 69°; C5-O6-C7-O8 -1°; O6-C7-C9-C10 -180°, 0.00
- 2: C1-C2-N4-C5 -173°; C2-N4-C5-O6 91°; N4-C5-O6-C7 68°; C5-O6-C7-O8 -1°; O6-C7-C9-C10 2°, 0.38
- 3: C1-C2-N4-C5 13°; C2-N4-C5-O6 75°; N4-C5-O6-C7 71°; C5-O6-C7-O8 1°; O6-C7-C9-C10 178°, 2.11
- 4: C1-C2-N4-C5 -173°; C2-N4-C5-O6 87°; N4-C5-O6-C7 -178°; C5-O6-C7-O8 -2°; O6-C7-C9-C10 180°, 2.99
- 5: C1-C2-N4-C5 173°; C2-N4-C5-O6 -85°; N4-C5-O6-C7 -177°; C5-O6-C7-O8 3°; O6-C7-C9-C10 5°, 3.55

## CC(=O)NCOC(=O)/C=C\c1ccc(F)cc1

- 1: C1-C2-N4-C5 172°; C2-N4-C5-O6 -89°; N4-C5-O6-C7 -69°; C5-O6-C7-O8 1°; O6-C7-C9-C10 -177°, 0.00
- 2: C1-C2-N4-C5 -174°; C2-N4-C5-O6 83°; N4-C5-O6-C7 -165°; C5-O6-C7-O8 -6°; O6-C7-C9-C10 -27°, 1.06
- 3: C1-C2-N4-C5 21°; C2-N4-C5-O6 69°; N4-C5-O6-C7 67°; C5-O6-C7-O8 6°; O6-C7-C9-C10 125°, 2.02
- 4: C1-C2-N4-C5 16°; C2-N4-C5-O6 73°; N4-C5-O6-C7 70°; C5-O6-C7-O8 1°; O6-C7-C9-C10 170°, 2.19